Computed proton affinities (gas phase, 298.15 K, machine-learned potential, ±1.8 kJ/mol)

C#CC=COC

| ion formed | atom | proton affinity (kJ/mol) |
| --- | --- | --- |
| C#CC=C[OH+]C | O | 772.5 |

N#Cc1c[nH]cc1N

| ion formed | atom | proton affinity (kJ/mol) |
| --- | --- | --- |
| N#Cc1c[nH]cc1[NH3+] | N | 866.4 |
| [NH+]#Cc1c[nH]cc1N | N | 850.1 |